**Conformers of CCOC[Si](C)(C)c1cn[nH]n1, calculated (isolated molecules, atoms numbered as in the SMILES, hydrogens last, machine-learned potential, ±0.1 kcal/mol)**

| conformer | shape | ΔE (kcal/mol) |
| --- | --- | --- |
| 1 | C1-C2-O3-C4 180°; C2-O3-C4-Si5 -179°; O3-C4-Si5-C6 178°; C4-Si5-C8-C9 -40° | 0.00 |
| 2 | C1-C2-O3-C4 -180°; C2-O3-C4-Si5 -180°; O3-C4-Si5-C6 -61°; C4-Si5-C8-C9 101° | 0.33 |
| 3 | C1-C2-O3-C4 77°; C2-O3-C4-Si5 -178°; O3-C4-Si5-C6 179°; C4-Si5-C8-C9 -39° | 1.20 |
| 4 | C1-C2-O3-C4 -75°; C2-O3-C4-Si5 -176°; O3-C4-Si5-C6 177°; C4-Si5-C8-C9 -40° | 1.23 |
| 5 | C1-C2-O3-C4 74°; C2-O3-C4-Si5 177°; O3-C4-Si5-C6 -63°; C4-Si5-C8-C9 118° | 1.43 |